**Tautomers, calculated (isolated molecules, 298.15 K, machine-learned potential, ±2 kJ/mol)**

tautomer A: tautomer B | ΔH (A to B) (kJ/mol) | ΔG (A to B) (kJ/mol) | B at equilibrium (%)
C#CC1=NC(=CC(C)=O)C=CN1: C#Cc1nccc(CC(C)=O)n1 | -46 | -45 | >99
C#CC1=NC=CC(=CC(=C)O)N1: C#Cc1nccc(CC(C)=O)n1 | -86 | -89 | >99
C#Cc1nccc(CC(=C)O)n1: C#Cc1nccc(CC(C)=O)n1 | -39 | -43 | >99
C#CC1=NC(=CC(=C)O)C=CN1: C#Cc1nccc(CC(C)=O)n1 | -87 | -90 | >99
O=[N+]([O-])c1ccc(-c2ccn[nH]2)cc1: O=[N+]([O-])c1ccc(-c2cc[nH]n2)cc1 | -8 | -8 | 96
C=C(O)NN1CCOC(CO)C1: CC(=O)NN1CCOC(CO)C1 | -87 | -91 | >99
CC(O)=NN1CCOC(CO)C1: CC(=O)NN1CCOC(CO)C1 | -23 | -24 | >99
C=CCC=CC=C(O)OC: C=CCC=CCC(=O)OC | -85 | -86 | >99
COC(O)=CCCCCSC: COC(=O)CCCCCSC | -105 | -107 | >99
CC=C1C=CC(=N)C=N1: C=Cc1ccc(N)cn1 | -66 | -65 | >99
C=C(O)NC=CC=C(N)O: CC(=O)NC=CCC(N)=O | -192 | -191 | >99
C=C(O)N=CCC=C(N)O: CC(=O)NC=CCC(N)=O | -184 | -189 | >99
CC(=O)N=CCC=C(N)O: CC(=O)NC=CCC(N)=O | -122 | -124 | >99
CC(=O)NC=CC=C(N)O: CC(=O)NC=CCC(N)=O | -91 | -89 | >99
OC=CC=CB(O)O: O=CCC=CB(O)O | -9 | -11 | 99
C=C(O)Oc1ccc2ccc(C3CC3)nc2c1: CC(=O)Oc1ccc2ccc(C3CC3)nc2c1 | -102 | -104 | >99
O=Cc1cc(-c2ccccc2)[nH]n1: O=Cc1cc(-c2ccccc2)n[nH]1 | -3 | -3 | 75
OC=C1C=C(c2ccccc2)N=N1: O=Cc1cc(-c2ccccc2)n[nH]1 | -97 | -98 | >99
O=CC1C=C(c2ccccc2)N=N1: O=Cc1cc(-c2ccccc2)n[nH]1 | -133 | -131 | >99
OC(O)=C1CNCN1: O=C(O)C1CNCN1 | -101 | -99 | >99